Distorted molecules, computed positions (nm), displacements from the relaxed shape (nm), forces (kJ/mol/nm, ±9) and work on the way back, half of force times distance (kJ/mol). Atoms in the order of the SMILES, hydrogens last

C=CCC[C@H](C#N)C1CC1:

atom x y z dx dy dz Fx Fy Fz work
C1 0.3370 0.0573 -0.0187 0.0000 0.0000 0.0000 -25 -12 23 0.0
C2 0.2688 -0.0550 0.0035 0.0000 0.0000 0.0000 26 34 -20 0.0
C3 0.1681 -0.0728 0.1127 0.0000 0.0000 0.0000 -22 8 15 0.0
C4 0.0278 -0.1010 0.0584 0.0000 0.0000 0.0000 -44 2 -14 0.0
C5 -0.0299 0.0142 -0.0247 0.0000 0.0000 0.0000 480 196 -450 0.0
C6 -0.0390 0.1353 0.0577 0.0000 0.0000 0.0000 43 10 -28 0.0
N7 -0.0472 0.2293 0.1247 0.0000 0.0000 0.0000 11 -11 -8 0.0
C8 -0.1645 -0.0221 -0.0839 0.0000 0.0000 0.0000 2581 344 -603 0.0
C9 -0.2665 0.0821 -0.1189 0.0000 0.0000 0.0000 722 2369 -1347 0.0
C10 -0.2754 0.0048 -0.0006 0.0149 0.0156 0.0021 -6536 -6711 -856 101.9
H11 0.4079 0.0649 -0.0999 0.0000 0.0000 0.0000 15 4 -5 0.0
H12 0.3236 0.1443 0.0443 0.0000 0.0000 0.0000 -4 -13 -13 0.0
H13 0.2845 -0.1401 -0.0622 0.0000 0.0000 0.0000 -3 -4 8 0.0
H14 0.1977 -0.1565 0.1764 0.0000 0.0000 0.0000 -10 -1 -6 0.0
H15 0.1659 0.0163 0.1758 0.0000 0.0000 0.0000 8 -7 -7 0.0
H16 0.0301 -0.1896 -0.0055 0.0000 0.0000 0.0000 -5 -1 7 0.0
H17 -0.0405 -0.1221 0.1408 0.0000 0.0000 0.0000 0 -23 7 0.0
H18 0.0397 0.0376 -0.1057 0.0000 0.0000 0.0000 115 10 47 0.0
H19 -0.1583 -0.1070 -0.1506 0.0000 0.0000 0.0000 -228 -153 290 0.0
H20 -0.2433 0.1849 -0.0953 0.0000 0.0000 0.0000 314 192 -517 0.0
H21 -0.3244 0.0674 -0.2087 0.0000 0.0000 0.0000 -264 -124 284 0.0
H22 -0.2822 0.0318 0.0962 0.0000 0.0000 0.0000 506 1403 2644 0.0
H23 -0.3644 -0.0883 -0.0135 0.0000 0.0000 0.0000 2319 2486 545 0.0

Sum of the work: 101.9 kJ/mol. Energy above the relaxed shape: 114.9 kJ/mol

CP(C)/C=C/[C@H]1C[C@H]1OC(F)(F)F:

atom x y z dx dy dz Fx Fy Fz work
C1 -0.3646 0.0939 0.0078 0.0034 0.0015 -0.0026 -1539 -432 2381 6.0
P2 -0.2052 0.1418 -0.0445 -0.0065 -0.0014 -0.0037 2880 608 1166 11.9
C3 -0.1624 0.2770 0.0937 0.0066 0.0057 0.0059 -3608 -1932 -835 19.9
C4 -0.1042 0.0011 0.0298 -0.0003 -0.0062 -0.0028 -6141 4483 3772 18.3
C5 -0.0156 -0.0530 -0.0356 -0.0080 0.0026 0.0000 7181 -5020 -3132 35.2
C6 0.0776 -0.1653 0.0201 0.0026 -0.0010 0.0007 -1699 1296 356 2.7
C7 0.1224 -0.2718 -0.0749 0.0011 0.0033 -0.0011 1154 -1898 2244 3.7
C8 0.2209 -0.1707 -0.0203 0.0014 0.0069 0.0013 142 -1360 369 4.4
O9 0.2696 -0.0810 -0.1168 -0.0019 0.0071 0.0011 489 -1573 377 5.8
C10 0.3392 0.0202 -0.0641 0.0053 0.0008 0.0026 -2842 1097 -2109 9.8
F11 0.4399 -0.0088 0.0096 -0.0005 0.0058 0.0027 1202 -402 844 0.3
F12 0.2516 0.0946 0.0043 -0.0034 0.0016 -0.0074 466 671 928 3.7
F13 0.3745 0.0900 -0.1708 -0.0005 -0.0044 -0.0036 991 609 107 1.8
H14 -0.4346 0.1727 -0.0164 0.0026 -0.0016 -0.0074 -268 293 252 1.5
H15 -0.3735 0.0627 0.1177 -0.0011 -0.0040 0.0013 125 717 -1250 2.3
H16 -0.3989 0.0093 -0.0456 0.0007 0.0028 0.0029 -182 -927 -776 2.5
H17 -0.0630 0.3005 0.0842 0.0022 -0.0035 0.0014 2154 719 -105 -1.0
H18 -0.2313 0.3577 0.0641 0.0017 0.0004 -0.0040 536 45 354 0.2
H19 -0.1907 0.2394 0.1946 -0.0008 0.0054 0.0064 331 228 -679 1.7
H20 -0.1229 -0.0200 0.1364 0.0016 0.0020 0.0009 19 -125 -489 0.3
H21 0.0139 -0.0268 -0.1365 0.0008 -0.0013 0.0013 -383 161 -125 0.3
H22 0.0559 -0.1969 0.1232 0.0024 -0.0048 0.0016 94 282 -503 1.0
H23 0.0922 -0.2621 -0.1738 -0.0016 0.0015 0.0039 -300 236 -1521 2.5
H24 0.1322 -0.3797 -0.0377 0.0073 -0.0034 -0.0007 -203 1753 -587 3.5
H25 0.2936 -0.2056 0.0577 0.0016 0.0031 0.0056 -601 469 -1037 2.7

Sum of the work: 141.2 kJ/mol. Energy above the relaxed shape: 138.7 kJ/mol

Fc1ccc([SiH2]OCc2ccccc2)cc1:

atom x y z dx dy dz Fx Fy Fz work
F1 0.2340 0.3501 0.1077 0.0000 0.0000 0.0000 20 73 143 0.0
C2 0.1243 0.2818 0.0711 0.0000 0.0000 0.0000 704 503 381 0.0
C3 0.0171 0.2764 0.1585 0.0000 0.0000 0.0000 -41 24 92 0.0
C4 -0.0957 0.2053 0.1197 0.0000 0.0000 0.0000 -703 90 830 0.0
C5 -0.1022 0.1401 -0.0041 0.0000 0.0000 0.0000 -2644 447 3344 0.0
Si6 -0.2511 0.0394 -0.0509 0.0000 0.0000 0.0000 106 -97 -176 0.0
O7 -0.2585 -0.1064 0.0243 0.0000 0.0000 0.0000 -5 101 9 0.0
C8 -0.1828 -0.2198 -0.0163 0.0000 0.0000 0.0000 39 -29 -14 0.0
C9 -0.0346 -0.1940 -0.0146 0.0000 0.0000 0.0000 18 22 38 0.0
C10 0.0405 -0.2022 -0.1314 0.0000 0.0000 0.0000 7 -4 -16 0.0
C11 0.1770 -0.1744 -0.1300 0.0000 0.0000 0.0000 17 0 10 0.0
C12 0.2389 -0.1372 -0.0113 0.0000 0.0000 0.0000 -7 -6 -38 0.0
C13 0.1643 -0.1287 0.1061 0.0000 0.0000 0.0000 -26 -7 -17 0.0
C14 0.0286 -0.1574 0.1045 0.0000 0.0000 0.0000 1 1 -39 0.0
C15 0.0090 0.1594 -0.0699 0.0004 0.0100 0.0192 -428 -5146 -9836 120.2
C16 0.1226 0.2199 -0.0524 0.0000 0.0000 0.0000 3096 2618 2375 0.0
H17 0.0229 0.3272 0.2538 0.0000 0.0000 0.0000 0 -27 -51 0.0
H18 -0.1801 0.2007 0.1874 0.0000 0.0000 0.0000 15 62 122 0.0
H19 -0.2482 0.0194 -0.1976 0.0000 0.0000 0.0000 10 11 16 0.0
H20 -0.3733 0.1092 -0.0075 0.0000 0.0000 0.0000 57 25 28 0.0
H21 -0.2085 -0.2998 0.0530 0.0000 0.0000 0.0000 -8 -1 2 0.0
H22 -0.2132 -0.2507 -0.1166 0.0000 0.0000 0.0000 -12 7 4 0.0
H23 -0.0081 -0.2298 -0.2241 0.0000 0.0000 0.0000 1 4 0 0.0
H24 0.2344 -0.1810 -0.2215 0.0000 0.0000 0.0000 -12 0 22 0.0
H25 0.3446 -0.1148 -0.0100 0.0000 0.0000 0.0000 3 2 3 0.0
H26 0.2122 -0.0996 0.1984 0.0000 0.0000 0.0000 11 10 28 0.0
H27 -0.0298 -0.1497 0.1953 0.0000 0.0000 0.0000 -6 1 10 0.0
H28 0.0069 0.0997 -0.1853 0.0000 0.0000 0.0000 77 1531 2900 0.0
H29 0.2088 0.2269 -0.1171 0.0000 0.0000 0.0000 -288 -214 -170 0.0

Sum of the work: 120.2 kJ/mol. Energy above the relaxed shape: 132.6 kJ/mol